**Bond lengths and angles, calculated (isolated molecules, atoms numbered as in the SMILES, hydrogens last)**

**O=C(O[C@]1(F)CCNN1)C1CCCCC1**

bond	length (Å)
O1=C2	1.198
C2-O3	1.367
O3-C4	1.403
C4-F5	1.371
C4-C6	1.534
C6-C7	1.533
C7-N8	1.470
N8-N9	1.426
C2-C10	1.503
C10-C11	1.536
C11-C12	1.524
C12-C13	1.525
C13-C14	1.525
C14-C15	1.525
N9-C4	1.440
C15-C10	1.524

angle	value (degrees)
O1-C2-O3	123.4
O1-C2-C10	126.4
O3-C2-C10	110.2
C2-O3-C4	117.8
O3-C4-F5	107.8
O3-C4-C6	117.2
O3-C4-N9	106.0
F5-C4-C6	109.5
F5-C4-N9	108.4
C6-C4-N9	107.7
C4-C6-C7	102.7
C6-C7-N8	105.9
C7-N8-N9	105.9
N8-N9-C4	107.8

**O=C(O[C@]1(O)CC[C@H]2CCc3nscc3[C@@H]2C1)c1ccccn1**

bond	length (Å)
O1=C2	1.216
C2-O3	1.323
O3-C4	1.463
C4-O5	1.388
C4-C6	1.514
C6-C7	1.524
C7-C8	1.523
C8-C9	1.525
C9-C10	1.527
C10-C11	1.501
C11:N12	1.320
N12:S13	1.644
S13:C14	1.698
C14:C15	1.371
C15-C16	1.504
C16-C17	1.526
C2-C18	1.499
C18:C19	1.392
C19:C20	1.387
C20:C21	1.388
C21:C22	1.392
C22:N23	1.332
C17-C4	1.525
N23:C18	1.335
C16-C8	1.532
C15:C11	1.426

angle	value (degrees)
O1-C2-O3	125.2
O1-C2-C18	121.6
O3-C2-C18	113.1
C2-O3-C4	117.9
O3-C4-O5	110.8
O3-C4-C6	104.6
O3-C4-C17	108.6
O5-C4-C6	107.8
O5-C4-C17	113.0
C6-C4-C17	111.7
C4-C6-C7	111.0
C6-C7-C8	111.3
C7-C8-C9	112.8
C7-C8-C16	109.7

**O=C(OC1(O)CCCCCC1)[C@]12CCN[C@@]1(F)CCS2**

bond	length (Å)
O1=C2	1.212
C2-O3	1.326
O3-C4	1.476
C4-O5	1.387
C4-C6	1.524
C6-C7	1.527
C7-C8	1.530
C8-C9	1.532
C9-C10	1.527
C10-C11	1.528
C2-C12	1.519
C12-C13	1.526
C13-C14	1.520
C14-N15	1.463
N15-C16	1.416
C16-F17	1.405
C16-C18	1.514
C18-C19	1.519
C19-S20	1.826
C11-C4	1.519
C16-C12	1.545
S20-C12	1.830

angle	value (degrees)
O1-C2-O3	125.4
O1-C2-C12	121.8
O3-C2-C12	112.8
C2-O3-C4	118.4
O3-C4-O5	109.8
O3-C4-C6	108.7
O3-C4-C11	104.3
O5-C4-C6	111.6
O5-C4-C11	106.3
C6-C4-C11	115.8
C4-C6-C7	117.0
C6-C7-C8	113.0
C7-C8-C9	115.2
C8-C9-C10	115.1

**O=C(O[C@]1(O)CCCc2nnoc21)[C@]12CCCO[C@H]1CCSC2**

bond	length (Å)
O1=C2	1.207
C2-O3	1.348
O3-C4	1.448
C4-O5	1.381
C4-C6	1.523
C6-C7	1.528
C7-C8	1.533
C8-C9	1.486
C9:N10	1.378
N10:N11	1.253
N11:O12	1.444
O12:C13	1.330
C2-C14	1.516
C14-C15	1.548
C15-C16	1.524
C16-C17	1.516
C17-O18	1.418
O18-C19	1.420
C19-C20	1.519
C20-C21	1.520
C21-S22	1.806
S22-C23	1.806
C13-C4	1.504
C19-C14	1.544
C13:C9	1.352
C23-C14	1.528

angle	value (degrees)
O1-C2-O3	123.6
O1-C2-C14	123.6
O3-C2-C14	112.6
C2-O3-C4	117.8
O3-C4-O5	112.2
O3-C4-C6	105.8
O3-C4-C13	109.3
O5-C4-C6	108.2
O5-C4-C13	113.8
C6-C4-C13	107.1
C4-C6-C7	111.7
C6-C7-C8	111.8
C7-C8-C9	108.1
C8-C9-N10	127.9

**O=C(O[C@]1(O)CCCc2nnoc21)[C@@]12CCCO[C@@H]1CCSC2**

bond	length (Å)
O1=C2	1.212
C2-O3	1.340
O3-C4	1.462
C4-O5	1.379
C4-C6	1.533
C6-C7	1.530
C7-C8	1.533
C8-C9	1.486
C9:N10	1.378
N10:N11	1.255
N11:O12	1.437
O12:C13	1.328
C2-C14	1.516
C14-C15	1.546
C15-C16	1.524
C16-C17	1.516
C17-O18	1.418
O18-C19	1.420
C19-C20	1.520
C20-C21	1.520
C21-S22	1.808
S22-C23	1.806
C13-C4	1.489
C19-C14	1.543
C13:C9	1.349
C23-C14	1.530

angle	value (degrees)
O1-C2-O3	123.9
O1-C2-C14	124.9
O3-C2-C14	111.2
C2-O3-C4	117.7
O3-C4-O5	111.3
O3-C4-C6	109.3
O3-C4-C13	104.4
O5-C4-C6	114.5
O5-C4-C13	109.1
C6-C4-C13	107.8
C4-C6-C7	112.7
C6-C7-C8	112.1
C7-C8-C9	107.7
C8-C9-N10	128.5

**O=C(O[C@]1(Oc2ccsc2)CC[C@H]2CCCC[C@H]21)c1ccnnn1**

bond	length (Å)
O1=C2	1.203
C2-O3	1.329
O3-C4	1.458
C4-O5	1.393
O5-C6	1.373
C6:C7	1.428
C7:C8	1.367
C8:S9	1.707
S9:C10	1.708
C4-C11	1.532
C11-C12	1.542
C12-C13	1.540
C13-C14	1.525
C14-C15	1.525
C15-C16	1.524
C16-C17	1.524
C17-C18	1.529
C2-C19	1.506
C19:C20	1.382
C20:C21	1.380
C21:N22	1.337
N22:N23	1.322
N23:N24	1.323
C18-C4	1.529
N24:C19	1.335
C10:C6	1.367
C18-C13	1.535

angle	value (degrees)
O1-C2-O3	127.4
O1-C2-C19	121.2
O3-C2-C19	111.4
C2-O3-C4	119.7
O3-C4-O5	109.7
O3-C4-C11	111.3
O3-C4-C18	104.1
O5-C4-C11	109.8
O5-C4-C18	116.5
C11-C4-C18	105.2
C4-O5-C6	119.1
O5-C6-C7	127.6
O5-C6-C10	119.2
C7-C6-C10	113.1